Calculated reaction enthalpies from bond strengths (isolated molecules, 298.15 K, bond dissociation enthalpies in kcal/mol, ±0.6 kcal/mol):

C#CC(CCC(=O)OC)COC + hydrogen chloride (Cl) → C#CC(CCC(=O)OC)COCCl + hydrogen ([H][H]): ΔH 12.6 kcal/mol
  broken: C-H in C#CC(CCC(=O)OC)COC 96.8, Cl-H in hydrogen chloride (Cl) 103.0
  formed: C-Cl in C#CC(CCC(=O)OC)COCCl 83.1, H-H in hydrogen ([H][H]) 104.1